Bonds broken and formed, computed (isolated molecules, 298.15 K, bond dissociation enthalpies in kJ/mol, ±2 kJ/mol):

CCCC(=O)OO[N+](=O)[O-] + CCl → C + CC(Cl)CC(=O)OO[N+](=O)[O-]
Broken: H-C in CCCC(=O)OO[N+](=O)[O-] 416.7, C-Cl in CCl 349.7
Formed: H-C in C 438.0, C-Cl in CC(Cl)CC(=O)OO[N+](=O)[O-] 352.4
ΔH = 766.4 - 790.4 = -24.0 kJ/mol

COC(=O)C1CN(C(C)C)CCO1 + S → COC(=O)S + CC(C)N1CCOCC1
Broken: C-C in COC(=O)C1CN(C(C)C)CCO1 372.3, S-H in S 380.5
Formed: C-S in COC(=O)S 331.8, C-H in CC(C)N1CCOCC1 405.1
ΔH = 752.8 - 736.9 = 15.9 kJ/mol